Tautomers (calculated, gas phase, 298.15 K, ±0.4 kcal/mol)

{"tautomer_a": "O=CCC(O)O", "tautomer_b": "OC=CC(O)O", "delta_h_a_to_b_kcal_per_mol": 6.7, "delta_g_a_to_b_kcal_per_mol": 6.8}
{"tautomer_a": "CC(=O)NC=CCC#N", "tautomer_b": "C=C(O)NC=CCC#N", "delta_h_a_to_b_kcal_per_mol": 24.5, "delta_g_a_to_b_kcal_per_mol": 24.4}
{"tautomer_a": "CC(=O)NC=CCC#N", "tautomer_b": "CC(O)=NC=CCC#N", "delta_h_a_to_b_kcal_per_mol": 11.3, "delta_g_a_to_b_kcal_per_mol": 11.3}
{"tautomer_a": "CC(=O)NC=CCC#N", "tautomer_b": "CC(=O)N=CCCC#N", "delta_h_a_to_b_kcal_per_mol": 6.1, "delta_g_a_to_b_kcal_per_mol": 6.2}
{"tautomer_a": "CC(=O)NC=CCC#N", "tautomer_b": "C=C(O)N=CCCC#N", "delta_h_a_to_b_kcal_per_mol": 20.4, "delta_g_a_to_b_kcal_per_mol": 21.0}